**Conformers (calculated, gas phase, atoms numbered as in the SMILES, hydrogens last, ±0.1 kcal/mol)**

NC/C=C/[C@@H](O)c1ccco1

conformer: shape | ΔE (kcal/mol)
1: H12-N1-C2-C3 177°; N1-C2-C3-C4 -5°; C3-C4-C5-O6 -6°; C4-C5-O6-H19 173°; C4-C5-C7-C8 -12° | 0.00
2: H12-N1-C2-C3 -66°; N1-C2-C3-C4 124°; C3-C4-C5-O6 127°; C4-C5-O6-H19 164°; C4-C5-C7-C8 12° | 0.24
3: H12-N1-C2-C3 67°; N1-C2-C3-C4 4°; C3-C4-C5-O6 125°; C4-C5-O6-H19 165°; C4-C5-C7-C8 8° | 0.29
4: H12-N1-C2-C3 -52°; N1-C2-C3-C4 116°; C3-C4-C5-O6 123°; C4-C5-O6-H19 164°; C4-C5-C7-C8 13° | 0.36
5: H12-N1-C2-C3 57°; N1-C2-C3-C4 0°; C3-C4-C5-O6 3°; C4-C5-O6-H19 70°; C4-C5-C7-C8 117° | 0.44

NC/C=C\[C@@H](O)c1ccco1

1: H12-N1-C2-C3 -180°; N1-C2-C3-C4 -68°; C3-C4-C5-O6 76°; C4-C5-O6-H19 -57°; C4-C5-C7-C8 -121°; hydrogen bond O6-H···N1 1.94 Å | 0.00
2: H12-N1-C2-C3 175°; N1-C2-C3-C4 55°; C3-C4-C5-O6 7°; C4-C5-O6-H19 -50°; C4-C5-C7-C8 -120°; hydrogen bond O6-H···N1 1.83 Å | 0.16
3: H12-N1-C2-C3 176°; N1-C2-C3-C4 68°; C3-C4-C5-O6 -12°; C4-C5-O6-H19 -34°; C4-C5-C7-C8 125°; hydrogen bond O6-H···N1 1.87 Å | 0.92
4: H12-N1-C2-C3 172°; N1-C2-C3-C4 113°; C3-C4-C5-O6 160°; C4-C5-O6-H19 175°; C4-C5-C7-C8 -3° | 2.08
5: H12-N1-C2-C3 60°; N1-C2-C3-C4 95°; C3-C4-C5-O6 139°; C4-C5-O6-H19 -50°; C4-C5-C7-C8 -108° | 2.14

CSC[C@@H]1SCS[C@@H]1C(=O)O

1: C1-S2-C3-C4 68°; S2-C3-C4-S5 178°; S7-C8-C9-O10 -85°; C8-C9-O11-H21 -176° | 0.00
2: C1-S2-C3-C4 76°; S2-C3-C4-S5 -173°; S7-C8-C9-O10 108°; C8-C9-O11-H21 178° | 1.74
3: C1-S2-C3-C4 -170°; S2-C3-C4-S5 -176°; S7-C8-C9-O10 -24°; C8-C9-O11-H21 7° | 2.42
4: C1-S2-C3-C4 97°; S2-C3-C4-S5 -63°; S7-C8-C9-O10 0°; C8-C9-O11-H21 -179° | 2.70
5: C1-S2-C3-C4 -100°; S2-C3-C4-S5 -161°; S7-C8-C9-O10 159°; C8-C9-O11-H21 -178° | 2.91